Computed geometry (gas phase, Å, at the energy minimum)

14
C4H7NO2
C 1.555 -1.128 0.081
H -0.223 1.366 -1.438
H 1.851 -1.466 1.088
C -0.180 0.345 -1.062
H -1.412 1.662 0.904
C 0.873 0.225 0.049
N -1.438 0.035 -0.382
H -1.537 -0.970 -0.309
H 0.017 -0.336 -1.883
O 1.760 -1.800 -0.899
H -1.844 0.111 1.681
C -1.224 0.586 0.927
O 0.157 0.372 1.271
H 1.645 0.997 -0.027

Structure: O=C[C@H]1CNCO1